# Geometry and vibrations of C=C[C@H](O/C=C\C(=O)O)B(O)O, C6H9BO5, computed (isolated molecules, Å, at the energy minimum)

Frequencies (harmonic, cm-1): 29, 50, 57, 68, 74, 85, 188, 200, 298, 305, 336, 357, 391, 445, 515, 558, 579, 606, 644, 669, 739, 755, 768, 815, 862, 903, 949, 964, 972, 1017, 1026, 1050, 1082, 1148, 1157, 1165, 1238, 1291, 1305, 1324, 1340, 1404, 1461, 1469, 1474, 1685, 1690, 1781, 3024, 3145, 3159, 3160, 3241, 3241, 3747, 3779, 3858
Zero-point energy: 417 kJ/mol
Entropy at 298.15 K (vibrations below 60 cm^-1 counted as 60): 479.1 J/(mol K)
Rotational constants (GHz): 1.569, 0.501, 0.392

21
C=C[C@H](O/C=C\C(=O)O)B(O)O C6H9BO5
C -1.0248 0.1717 0.9915
C -1.6209 -0.6485 1.8722
H -1.9107 -3.6305 2.8024
C 1.2244 1.6556 -0.2803
O -0.7510 -2.7397 1.0880
O -0.1882 -0.2815 0.0602
O 1.6128 0.2966 -3.0712
H -1.1938 1.2430 1.0117
B 1.0336 -0.2870 -1.9922
O 1.0519 -1.6273 -1.8238
H 1.7797 3.6603 0.0464
O -2.0932 -2.6862 2.8807
H 0.2607 3.3958 -0.9729
C 1.0773 2.9735 -0.4021
H 0.5880 -1.8979 -1.0203
H 2.0087 -0.3517 -3.6577
C -1.4167 -2.0964 1.8666
H -2.2775 -0.2280 2.6152
H -0.5274 1.1736 -1.3872
H 2.0499 1.2489 0.2932
C 0.3170 0.6558 -0.9204